Computed geometry (gas phase, Å, at the energy minimum)

15
C7H4ClFO2
C 0.207 0.560 -0.965
O 2.940 0.122 -0.268
H -2.478 -0.812 1.430
C 2.027 -0.362 0.587
H -0.054 -1.126 1.925
C -1.720 -0.431 0.764
C -2.085 0.250 -0.392
C -1.133 0.750 -1.266
F 1.090 1.056 -1.829
C -0.375 -0.604 1.035
H -1.410 1.280 -2.164
O 2.328 -0.945 1.599
H 3.798 -0.102 0.114
C 0.619 -0.115 0.182
Cl -3.756 0.478 -0.753
SMILES: O=C(O)c1ccc(Cl)cc1F

10
C2H2N4O2
C 0.039 1.411 -0.685
H 0.178 2.336 -1.215
C 0.187 -0.493 0.095
H -1.747 1.784 0.420
N 0.816 0.350 -0.746
O 0.032 -2.517 1.138
N -0.988 1.181 0.156
O 1.709 -2.162 -0.204
N 0.684 -1.835 0.365
N -0.910 -0.055 0.675
SMILES: O=[N+]([O-])c1nc[nH]n1